Conformers (computed, gas phase, atoms numbered as in the SMILES, hydrogens last, machine-learned potential, ±0.4 kJ/mol)

CC(=O)OC(O)(O)CC1CC1:

| conformer | shape | energy above the lowest (kJ/mol) |
| --- | --- | --- |
| 1 | C1-C2-O4-C5 175°; C2-O4-C5-O6 56°; O4-C5-O6-H15 -59°; O4-C5-O7-H16 -72°; O4-C5-C8-C9 -52°; hydrogen bond O6-H···O3 1.96 Å | 0.0 |
| 2 | C1-C2-O4-C5 180°; C2-O4-C5-O6 62°; O4-C5-O6-H15 -64°; O4-C5-O7-H16 65°; O4-C5-C8-C9 -60°; hydrogen bond O6-H···O3 2.10 Å; hydrogen bond O7-H···O3 2.12 Å | 0.4 |
| 3 | C1-C2-O4-C5 173°; C2-O4-C5-O6 52°; O4-C5-O6-H15 -59°; O4-C5-O7-H16 -172°; O4-C5-C8-C9 175°; hydrogen bond O6-H···O3 1.94 Å | 3.4 |
| 4 | C1-C2-O4-C5 -179°; C2-O4-C5-O6 -169°; O4-C5-O6-H15 75°; O4-C5-O7-H16 58°; O4-C5-C8-C9 55°; hydrogen bond O7-H···O3 1.93 Å | 3.7 |
| 5 | C1-C2-O4-C5 -177°; C2-O4-C5-O6 -50°; O4-C5-O6-H15 55°; O4-C5-O7-H16 80°; O4-C5-C8-C9 -180°; hydrogen bond O6-H···O3 1.88 Å | 4.6 |

COc1c(C)ccc([C@@H](O)c2nnsn2)c1CN:

| conformer | shape | energy above the lowest (kJ/mol) |
| --- | --- | --- |
| 1 | C1-O2-C3-C4 86°; C7-C8-C9-O10 121°; C8-C9-O10-H28 37°; C8-C9-C11-N12 70°; C8-C16-C17-N18 72°; hydrogen bond O10-H···N18 1.81 Å | 0.0 |
| 2 | C1-O2-C3-C4 89°; C7-C8-C9-O10 112°; C8-C9-O10-H28 50°; C8-C9-C11-N12 61°; C8-C16-C17-N18 67°; hydrogen bond O10-H···N18 1.83 Å | 0.3 |
| 3 | C1-O2-C3-C4 -93°; C7-C8-C9-O10 165°; C8-C9-O10-H28 59°; C8-C9-C11-N12 106°; C8-C16-C17-N18 -54°; hydrogen bond O10-H···N18 1.77 Å | 8.6 |
| 4 | C1-O2-C3-C4 86°; C7-C8-C9-O10 -103°; C8-C9-O10-H28 69°; C8-C9-C11-N12 -87°; C8-C16-C17-N18 75° | 13.2 |

NCCn1nnc2c1N(/C=N/O)[C@@H](C(F)(F)F)C2:

| conformer | shape | energy above the lowest (kJ/mol) |
| --- | --- | --- |
| 1 | H19-N1-C2-C3 62°; N1-C2-C3-N4 -58°; C2-C3-N4-N5 112°; C8-N9-C10-N11 11°; C10-N11-O12-H26 176° | 0.0 |
| 2 | H19-N1-C2-C3 69°; N1-C2-C3-N4 62°; C2-C3-N4-N5 96°; C8-N9-C10-N11 9°; C10-N11-O12-H26 172° | 1.1 |
| 3 | H19-N1-C2-C3 174°; N1-C2-C3-N4 -68°; C2-C3-N4-N5 111°; C8-N9-C10-N11 11°; C10-N11-O12-H26 176° | 2.8 |
| 4 | H19-N1-C2-C3 73°; N1-C2-C3-N4 -179°; C2-C3-N4-N5 114°; C8-N9-C10-N11 12°; C10-N11-O12-H26 -180° | 3.9 |
| 5 | H19-N1-C2-C3 -71°; N1-C2-C3-N4 -178°; C2-C3-N4-N5 -76°; C8-N9-C10-N11 13°; C10-N11-O12-H26 -175° | 4.8 |

NCCn1nnc2c1N(/C=N\O)[C@@H](C(F)(F)F)C2:

| conformer | shape | energy above the lowest (kJ/mol) |
| --- | --- | --- |
| 1 | H19-N1-C2-C3 163°; N1-C2-C3-N4 59°; C2-C3-N4-N5 86°; C8-N9-C10-N11 -161°; C10-N11-O12-H26 -178° | 0.0 |
| 2 | H19-N1-C2-C3 82°; N1-C2-C3-N4 -57°; C2-C3-N4-N5 -72°; C8-N9-C10-N11 -169°; C10-N11-O12-H26 -177° | 1.3 |
| 3 | H19-N1-C2-C3 -57°; N1-C2-C3-N4 61°; C2-C3-N4-N5 -98°; C8-N9-C10-N11 -162°; C10-N11-O12-H26 -177° | 10.2 |
| 4 | H19-N1-C2-C3 -164°; N1-C2-C3-N4 -64°; C2-C3-N4-N5 -16°; C8-N9-C10-N11 -161°; C10-N11-O12-H26 -178° | 10.3 |
| 5 | H19-N1-C2-C3 168°; N1-C2-C3-N4 -64°; C2-C3-N4-N5 -82°; C8-N9-C10-N11 67°; C10-N11-O12-H26 171° | 11.0 |

OCc1conc1CCC[C@@H]1CCC[C@@H]2CSCC[C@@H]2C1:

| conformer | shape | energy above the lowest (kJ/mol) |
| --- | --- | --- |
| 1 | H22-O1-C2-C3 -178°; O1-C2-C3-C4 -112°; N6-C7-C8-C9 96°; C7-C8-C9-C10 -70°; C8-C9-C10-C11 126°; C14 on C15 equatorial; C21 on C20 axial | 0.0 |
| 2 | H22-O1-C2-C3 -55°; O1-C2-C3-C4 117°; N6-C7-C8-C9 105°; C7-C8-C9-C10 -57°; C8-C9-C10-C11 -55° | 8.1 |
| 3 | H22-O1-C2-C3 -62°; O1-C2-C3-C4 -19°; N6-C7-C8-C9 99°; C7-C8-C9-C10 175°; C8-C9-C10-C11 174° | 13.2 |
| 4 | H22-O1-C2-C3 -57°; O1-C2-C3-C4 123°; N6-C7-C8-C9 113°; C7-C8-C9-C10 -53°; C8-C9-C10-C11 -56° | 17.2 |
| 5 | H22-O1-C2-C3 -55°; O1-C2-C3-C4 115°; N6-C7-C8-C9 100°; C7-C8-C9-C10 168°; C8-C9-C10-C11 60° | 17.5 |

OCc1conc1CCC[C@@H]1CCC[C@H]2CSCC[C@H]2C1:

| conformer | shape | energy above the lowest (kJ/mol) |
| --- | --- | --- |
| 1 | H22-O1-C2-C3 64°; O1-C2-C3-C4 101°; N6-C7-C8-C9 -54°; C7-C8-C9-C10 -81°; C8-C9-C10-C11 68°; C14 on C15 equatorial; C21 on C20 axial | 0.0 |
| 2 | H22-O1-C2-C3 -56°; O1-C2-C3-C4 116°; N6-C7-C8-C9 100°; C7-C8-C9-C10 -179°; C8-C9-C10-C11 57°; C14 on C15 equatorial; C21 on C20 axial | 5.0 |
| 3 | H22-O1-C2-C3 -64°; O1-C2-C3-C4 -23°; N6-C7-C8-C9 106°; C7-C8-C9-C10 -62°; C8-C9-C10-C11 169°; C14 on C15 equatorial; C21 on C20 axial | 5.7 |
| 4 | H22-O1-C2-C3 55°; O1-C2-C3-C4 -117°; N6-C7-C8-C9 -108°; C7-C8-C9-C10 63°; C8-C9-C10-C11 -178°; C14 on C15 equatorial; C21 on C20 axial | 8.5 |
| 5 | H22-O1-C2-C3 178°; O1-C2-C3-C4 122°; N6-C7-C8-C9 107°; C7-C8-C9-C10 -180°; C8-C9-C10-C11 -61°; C14 on C15 equatorial; C21 on C20 axial | 10.2 |